Calculated proton affinities (isolated molecules, 298.15 K, machine-learned potential, ±2 kJ/mol):

O=C(O)C12CCCC1C2:

ion formed: atom | proton affinity (kJ/mol)
- OC(=[OH+])C12CCCC1C2: O | 845.6

O=C(O)C1CCC(F)N1:

- O=C(O)C1CCC(F)[NH2+]1: N | 892.1
- OC(=[OH+])C1CCC(F)N1: O | 845.1

O=C(O)C1CCC1Cl:

- OC(=[OH+])C1CCC1Cl: O | 816.6